Computed conformers (gas phase, atoms numbered as in the SMILES, hydrogens last, ±0.4 kJ/mol):

**CCc1c[nH]c2cc(C=O)ccc12**

conformer: shape | ΔE (kJ/mol)
- 1: C1-C2-C3-C4 1°; C7-C8-C9-O10 0° | 0.00
- 2: C1-C2-C3-C4 107°; C7-C8-C9-O10 0° | 0.03

**C=C(C)BCBr**

- 1: C1-C2-B4-C5 176°; C2-B4-C5-Br6 92° | 0.00
- 2: C1-C2-B4-C5 29°; C2-B4-C5-Br6 95° | 6.30
- 3: C1-C2-B4-C5 180°; C2-B4-C5-Br6 180° | 12.33